Computed conformers of C=CC/C=C/C(=O)OCOC(C)=O (gas phase, atoms numbered as in the SMILES, hydrogens last, machine-learned potential, ±0.4 kJ/mol):

| conformer | shape | energy above the lowest (kJ/mol) |
| --- | --- | --- |
| 1 | C1-C2-C3-C4 117°; C2-C3-C4-C5 120°; C4-C5-C6-O7 2°; C5-C6-O8-C9 -179°; C6-O8-C9-O10 84° | 0.0 |
| 2 | C1-C2-C3-C4 -9°; C2-C3-C4-C5 118°; C4-C5-C6-O7 1°; C5-C6-O8-C9 -178°; C6-O8-C9-O10 82° | 0.0 |
| 3 | C1-C2-C3-C4 -117°; C2-C3-C4-C5 -117°; C4-C5-C6-O7 178°; C5-C6-O8-C9 178°; C6-O8-C9-O10 -83° | 0.6 |
| 4 | C1-C2-C3-C4 121°; C2-C3-C4-C5 -121°; C4-C5-C6-O7 1°; C5-C6-O8-C9 178°; C6-O8-C9-O10 -82° | 0.8 |
| 5 | C1-C2-C3-C4 116°; C2-C3-C4-C5 -9°; C4-C5-C6-O7 1°; C5-C6-O8-C9 -180°; C6-O8-C9-O10 82° | 2.8 |